**Geometry (calculated, isolated molecules, Å, at the energy minimum)**

29
C8H16O4S
O -0.598 3.724 -0.952
H 0.926 3.819 1.388
H -0.781 3.945 1.896
H -1.783 -1.596 -1.245
H 0.747 -4.288 2.254
H 1.221 -1.375 -0.750
H -1.621 0.691 -2.089
H 1.413 0.421 -2.141
C -0.899 -1.001 -1.014
O 0.886 -1.245 1.590
H 1.633 2.093 -0.426
C 0.295 -1.926 -0.902
O 0.131 -2.843 0.197
H 0.740 0.729 0.280
C 0.452 -2.358 1.405
H 0.511 -2.974 3.435
C 0.506 0.972 -1.888
H -0.645 -0.386 -3.068
C -0.001 3.274 1.542
S -0.578 2.645 -0.004
H 0.395 -2.559 -1.780
C -0.721 0.076 -2.081
H 0.129 2.446 2.234
H 0.451 1.811 -2.582
H -1.080 -0.527 -0.050
O -1.784 1.907 0.250
H -0.858 -3.620 2.500
C 0.709 1.516 -0.475
C 0.202 -3.374 2.477

Structure: CC(=O)OCCCCCS(C)(=O)=O